Calculated bond strengths (isolated molecules, 298.15 K, some bonds left out, machine-learned potential, ±1.9 kJ/mol)

COOC(=O)CS:

| bond | radicals formed | bond dissociation enthalpy (kJ/mol) |
| --- | --- | --- |
| C-O | [CH3] + [O]OC(=O)CS | 316.4 |
| O-O | C[O] + [O]C(=O)CS | 154.2 |
| C-O | CO[O] + O=[C]CS | 321.5 |
| C-S | [CH2]C(=O)OOC + [SH] | 290.9 |
| C-H | COOC(=O)[CH]S + [H] | 354.3 |
| S-H | COOC(=O)C[S] + [H] | 368.5 |

COOC(=O)CS(C)=O:

| bond | radicals formed | bond dissociation enthalpy (kJ/mol) |
| --- | --- | --- |
| C-O | [CH3] + CS(=O)CC(=O)O[O] | 323.3 |
| O-O | C[O] + CS(=O)CC([O])=O | 163.0 |
| C-O | CO[O] + CS(=O)C[C]=O | 327.3 |
| C-S | [CH2]C(=O)OOC + C[S]=O | 205.5 |
| C-S | COOC(=O)C[S]=O + [CH3] | 234.7 |
| C-H | COOC(=O)[CH]S(C)=O + [H] | 401.7 |
| C-H | [CH2]S(=O)CC(=O)OOC + [H] | 428.4 |